Relaxed molecules: calculated positions (Å); atoms in the order of the SMILES, hydrogens last

27
C14H12O
C 1.234 1.003 -1.317
C 2.318 0.413 -0.772
C 2.348 -0.515 0.367
C 1.540 -0.347 1.496
C 1.598 -1.251 2.551
C 2.471 -2.332 2.501
C 3.298 -2.497 1.395
C 3.242 -1.592 0.343
C -0.147 0.785 -0.949
C -1.158 1.475 -1.514
C -2.551 1.283 -1.209
C -3.678 1.883 -1.688
C -4.781 1.280 -1.011
C -4.243 0.361 -0.171
O -2.888 0.346 -0.276
H 1.400 1.683 -2.145
H 3.278 0.616 -1.232
H 0.883 0.508 1.560
H 0.969 -1.102 3.417
H 2.516 -3.032 3.323
H 3.988 -3.327 1.353
H 3.888 -1.722 -0.516
H -0.378 0.023 -0.217
H -0.946 2.238 -2.253
H -3.708 2.658 -2.433
H -5.827 1.497 -1.130
H -4.666 -0.332 0.532

SMILES: C(=C/c1ccccc1)/C=C/c1ccco1

32
C11H15N3O3
C 1.958 -2.406 1.692
N 1.385 -1.858 0.476
C 2.164 -0.840 -0.205
C 2.437 0.382 0.677
N 1.265 1.073 1.187
C 0.105 -2.203 0.177
O -0.561 -2.913 0.919
C -0.508 -1.694 -1.121
C -1.123 -0.328 -0.949
C -1.985 -0.083 0.125
C -2.538 1.175 0.315
C -2.223 2.182 -0.586
N -2.803 3.517 -0.390
O -3.545 3.675 0.567
O -2.509 4.386 -1.198
C -1.384 1.970 -1.666
C -0.837 0.705 -1.840
H 1.527 -3.385 1.875
H 3.036 -2.489 1.565
H 1.753 -1.776 2.561
H 1.636 -0.521 -1.098
H 3.119 -1.275 -0.519
H 3.032 1.086 0.094
H 3.053 0.088 1.526
H 0.703 0.450 1.753
H 0.672 1.382 0.427
H 0.208 -1.685 -1.941
H -1.285 -2.418 -1.360
H -2.208 -0.884 0.817
H -3.201 1.383 1.140
H -1.170 2.781 -2.345
H -0.178 0.523 -2.679

SMILES: CN(CCN)C(=O)Cc1ccc([N+](=O)[O-])cc1

23
C10H12O
C 2.997 -0.471 1.634
O 1.658 -0.889 1.777
C 0.791 0.228 1.900
C -0.617 -0.246 2.061
C -1.516 -0.347 1.074
C -1.288 -0.085 -0.356
C -0.101 -0.452 -0.999
C 0.079 -0.187 -2.352
C -0.921 0.442 -3.084
C -2.114 0.792 -2.460
C -2.298 0.522 -1.110
H 3.124 0.142 0.735
H 3.326 0.110 2.501
H 3.608 -1.365 1.548
H 1.086 0.819 2.775
H 0.883 0.867 1.015
H -0.929 -0.500 3.066
H -2.527 -0.636 1.339
H 0.666 -0.969 -0.438
H 0.999 -0.481 -2.836
H -0.778 0.646 -4.136
H -2.902 1.272 -3.025
H -3.228 0.791 -0.627

SMILES: COC/C=C\c1ccccc1

21
C6H10F2O3
O -0.221 1.314 -0.547
C 0.052 -0.050 -0.247
C 0.245 -0.275 1.244
C -0.955 0.044 2.095
C -2.337 -0.047 1.627
O -1.697 1.235 1.762
C 1.324 -0.375 -1.019
O 2.347 0.537 -0.703
C 1.067 -0.355 -2.515
F 2.180 -0.749 -3.176
F 0.085 -1.252 -2.818
H -0.837 1.634 0.128
H -0.751 -0.689 -0.624
H 0.506 -1.323 1.414
H 1.091 0.325 1.584
H -0.796 -0.058 3.162
H -3.129 -0.225 2.341
H -2.543 -0.341 0.607
H 1.677 -1.375 -0.765
H 1.923 1.402 -0.663
H 0.768 0.624 -2.887

SMILES: O[C@H](C[C@@H]1CO1)[C@H](O)C(F)F